# Proton affinities of CS(=O)CCOS(C)(=O)=O, calculated (isolated molecules, 298.15 K, ±0.02 eV)

ion formed: atom, proton affinity (eV)
CS(=[OH+])CCOS(C)(=O)=O: O, 9.489